**Tautomers (computed, isolated molecules, 298.15 K, ±1.6 kJ/mol)**

tautomer A: tautomer B, ΔH (A to B) (kJ/mol), ΔG (A to B) (kJ/mol), B at equilibrium (%)
- COCCCC(C)=O: COCCC=C(C)O, 33.1, 36.7, <1
- COCCCC(C)=O: C=C(O)CCCOC, 47.0, 51.8, <1
- COCCCC(N)=O: COCCCC(=N)O, 51.5, 49.6, <1
- COCCCC(N)=O: COCCC=C(N)O, 84.6, 85.9, <1
- COCCCC=O: COCCC=CO, 24.5, 26.5, <1
- COCCCOC(C)=O: C=C(O)OCCCOC, 107.0, 109.1, <1
- COCC[N+](=O)[O-]: COCC=[N+]([O-])O, 53.7, 52.2, <1
- COOCCC(=O)OC: COOCC=C(O)OC, 106.2, 103.3, <1
- COP(=O)(CCC=O)OC: COP(=O)(CC=CO)OC, 14.0, 15.3, <1
- COP(=O)(OC)OCCC(N)=O: COP(=O)(OC)OCC=C(N)O, 63.6, 65.9, <1
- COP(=O)(OC)OCCC(N)=O: COP(=O)(OC)OCCC(=N)O, 46.8, 49.2, <1
- COP(=O)(OC)OCCNC(C)=O: COP(=O)(OC)OCCN=C(C)O, 54.5, 56.2, <1
- COP(=O)(OC)OCCNC(C)=O: C=C(O)NCCOP(=O)(OC)OC, 113.9, 115.0, <1
- CS(=O)(=O)CCC=O: CS(=O)(=O)CC=CO, 17.9, 22.6, <1
- CS(=O)(=O)CCCC(=O)O: CS(=O)(=O)CCC=C(O)O, 94.4, 97.9, <1
- CS(=O)CCC(=O)O: CS(=O)CC=C(O)O, 63.4, 62.7, <1